# Deprotonation enthalpies, computed (gas phase, 298.15 K, ±0.02 eV)

## C#CCC(=O)N(C)CC=O

ion formed: atom; deprotonation enthalpy (eV)
C#CCC(=O)N(C)[CH-]C=O: C; 14.933
C#C[CH-]C(=O)N(C)CC=O: C; 15.185
[C-]#CCC(=O)N(C)CC=O: C; 15.900

## C#CCC(=O)N(C)CCC

C#C[CH-]C(=O)N(C)CCC: C; 15.550
[C-]#CCC(=O)N(C)CCC: C; 16.075

## C#CCC(=O)N(C)CCc1ccccc1

C#C[CH-]C(=O)N(C)CCc1ccccc1: C; 15.465
[C-]#CCC(=O)N(C)CCc1ccccc1: C; 15.929